Geometry, computed (isolated molecules, Å, at the energy minimum):

O=C1[C@@H](CCO)CC[C@@H]1c1ccc([N+](=O)[O-])cc1, C13H15NO4

33
O=C1[C@@H](CCO)CC[C@@H]1c1ccc([N+](=O)[O-])cc1
O -1.41 -0.99 -0.94
C -0.59 -1.03 -0.05
C -0.56 -2.06 1.08
C -0.95 -3.46 0.61
C 0.12 -4.12 -0.24
O 0.61 -3.27 -1.26
C 0.81 -1.86 1.72
C 1.04 -0.35 1.57
C 0.58 -0.06 0.14
C 0.28 1.35 -0.25
C 0.35 2.41 0.66
C 0.06 3.71 0.28
C -0.29 3.95 -1.04
N -0.60 5.32 -1.46
O -0.56 6.19 -0.60
O -0.87 5.51 -2.63
C -0.36 2.93 -1.98
C -0.07 1.63 -1.58
H -1.33 -1.71 1.78
H -1.88 -3.37 0.04
H -1.16 -4.10 1.47
H -0.27 -5.05 -0.66
H 0.99 -4.38 0.36
H -0.14 -3.00 -1.81
H 0.84 -2.19 2.76
H 1.57 -2.40 1.17
H 0.41 0.19 2.29
H 2.08 -0.06 1.75
H 1.34 -0.46 -0.54
H 0.63 2.22 1.69
H 0.10 4.53 0.97
H -0.64 3.16 -3.00
H -0.13 0.83 -2.29

Rotational constants (GHz): 1.253, 0.177, 0.164

O=C1[C@@H](CCO)CC[C@H]1c1ccc([N+](=O)[O-])cc1, C13H15NO4

33
O=C1[C@@H](CCO)CC[C@H]1c1ccc([N+](=O)[O-])cc1
O -2.26 0.57 -0.23
C -1.31 0.46 -0.98
C -0.85 1.50 -1.98
C -0.09 2.65 -1.30
C -0.88 3.47 -0.29
O -1.03 2.82 0.95
C 0.07 0.70 -2.91
C 0.73 -0.33 -1.99
C -0.42 -0.78 -1.07
C 0.00 -1.34 0.26
C 0.37 -0.49 1.31
C 0.80 -1.00 2.52
C 0.87 -2.38 2.67
N 1.33 -2.93 3.95
O 1.64 -2.14 4.83
O 1.37 -4.15 4.06
C 0.51 -3.25 1.66
C 0.07 -2.72 0.45
H -1.72 1.92 -2.48
H 0.25 3.32 -2.10
H 0.81 2.28 -0.81
H -1.85 3.75 -0.71
H -0.34 4.39 -0.09
H -1.74 2.17 0.86
H 0.79 1.33 -3.42
H -0.52 0.19 -3.67
H 1.51 0.13 -1.39
H 1.17 -1.16 -2.52
H -1.02 -1.53 -1.59
H 0.30 0.59 1.19
H 1.08 -0.36 3.34
H 0.57 -4.31 1.82
H -0.22 -3.38 -0.35

Rotational constants (GHz): 0.860, 0.217, 0.190